Computed isomers (isolated molecules, 298.15 K, machine-learned potential, ±0.2 kcal/mol):

C6H9NO4

{"isomer": "CC(=O)OC[C@H](N=O)[C@@H]1CO1", "delta_h_relative_to_the_lowest_isomer_listed_kcal_per_mol": 0.2}
{"isomer": "CC(=O)OC[C@H](N=O)[C@H]1CO1", "delta_h_relative_to_the_lowest_isomer_listed_kcal_per_mol": 0.0}

C9H14O4

{"isomer": "COC(=O)[C@H]1C[C@@H](C(C)C)C(=O)O1", "delta_h_relative_to_the_lowest_isomer_listed_kcal_per_mol": 1.0}
{"isomer": "COC(=O)[C@H]1C[C@H](C(C)C)C(=O)O1", "delta_h_relative_to_the_lowest_isomer_listed_kcal_per_mol": 0.0}

C10H20N2OSSi

{"isomer": "C[Si](C)(C)[C@H]1CN[C@@H]2CCS[C@]21/C=N\\O", "delta_h_relative_to_the_lowest_isomer_listed_kcal_per_mol": 11.9}
{"isomer": "C[Si](C)(C)[C@H]1CN[C@H]2CCS[C@@]12/C=N/O", "delta_h_relative_to_the_lowest_isomer_listed_kcal_per_mol": 0.0}
{"isomer": "C[Si](C)(C)[C@H]1CN[C@H]2CCS[C@@]12/C=N\\O", "delta_h_relative_to_the_lowest_isomer_listed_kcal_per_mol": 1.1}
{"isomer": "C[Si](C)(C)[C@H]1CN[C@@H]2CCS[C@@]21/C=N/O", "delta_h_relative_to_the_lowest_isomer_listed_kcal_per_mol": 0.6}

C9H18O

{"isomer": "CCO[C@H]1CC[C@H](CC)C1", "delta_h_relative_to_the_lowest_isomer_listed_kcal_per_mol": 0.0}
{"isomer": "CCO[C@H]1CC[C@@H](CC)C1", "delta_h_relative_to_the_lowest_isomer_listed_kcal_per_mol": 0.1}